## Conformers, computed (gas phase, atoms numbered as in the SMILES, hydrogens last, ±0.4 kJ/mol)

### CCO[C@H]1C[C@@H](C)C[C@H](COc2ccncc2)[C@H]2CCCC[C@H]2C1

conformer,shape,relative energy (kJ/mol)
1,C1-C2-O3-C4 -178°; C2-O3-C4-C5 81°; C8-C9-C10-O11 -67°; C9-C10-O11-C12 177°; C10-O11-C12-C13 -180°; C9 on C18 equatorial; C24 on C23 axial,0.00
2,C1-C2-O3-C4 82°; C2-O3-C4-C5 81°; C8-C9-C10-O11 65°; C9-C10-O11-C12 -178°; C10-O11-C12-C13 179°; C9 on C18 equatorial; C24 on C23 axial,3.80
3,C1-C2-O3-C4 179°; C2-O3-C4-C5 81°; C8-C9-C10-O11 -63°; C9-C10-O11-C12 180°; C10-O11-C12-C13 -1°; C9 on C18 equatorial; C24 on C23 axial,4.15
4,C1-C2-O3-C4 -170°; C2-O3-C4-C5 165°; C8-C9-C10-O11 -63°; C9-C10-O11-C12 179°; C10-O11-C12-C13 0°; C9 on C18 equatorial; C24 on C23 axial,4.73
5,C1-C2-O3-C4 178°; C2-O3-C4-C5 154°; C8-C9-C10-O11 152°; C9-C10-O11-C12 177°; C10-O11-C12-C13 -177°; C9 on C18 axial; C24 on C23 equatorial,10.54

### CCO[C@H]1C[C@@H](C)C[C@H](COc2ccncc2)[C@H]2CCCC[C@@H]2C1

conformer,shape,relative energy (kJ/mol)
1,C1-C2-O3-C4 179°; C2-O3-C4-C5 152°; C8-C9-C10-O11 55°; C9-C10-O11-C12 -179°; C10-O11-C12-C13 -2°,0.00
2,C1-C2-O3-C4 177°; C2-O3-C4-C5 78°; C8-C9-C10-O11 57°; C9-C10-O11-C12 -179°; C10-O11-C12-C13 2°,1.77
3,C1-C2-O3-C4 177°; C2-O3-C4-C5 152°; C8-C9-C10-O11 -60°; C9-C10-O11-C12 -180°; C10-O11-C12-C13 179°,4.72
4,C1-C2-O3-C4 82°; C2-O3-C4-C5 82°; C8-C9-C10-O11 165°; C9-C10-O11-C12 178°; C10-O11-C12-C13 2°,6.08
5,C1-C2-O3-C4 85°; C2-O3-C4-C5 87°; C8-C9-C10-O11 57°; C9-C10-O11-C12 -178°; C10-O11-C12-C13 -179°,6.15

### NC/C=C(/O)CC1CCC1

conformer,shape,relative energy (kJ/mol)
1,H11-N1-C2-C3 65°; N1-C2-C3-C4 -122°; C3-C4-O5-H16 2°; C3-C4-C6-C7 -103°; C4-C6-C7-C8 175°,0.00
2,H11-N1-C2-C3 65°; N1-C2-C3-C4 -119°; C3-C4-O5-H16 1°; C3-C4-C6-C7 -101°; C4-C6-C7-C8 -70°,2.26
3,H11-N1-C2-C3 -63°; N1-C2-C3-C4 122°; C3-C4-O5-H16 0°; C3-C4-C6-C7 92°; C4-C6-C7-C8 -58°,2.54
4,H11-N1-C2-C3 -62°; N1-C2-C3-C4 -109°; C3-C4-O5-H16 2°; C3-C4-C6-C7 -108°; C4-C6-C7-C8 74°,3.19
5,H11-N1-C2-C3 -65°; N1-C2-C3-C4 -113°; C3-C4-O5-H16 -3°; C3-C4-C6-C7 95°; C4-C6-C7-C8 67°,3.59

### NC/C=C(\O)CC1CCC1

conformer,shape,relative energy (kJ/mol)
1,H11-N1-C2-C3 174°; N1-C2-C3-C4 -37°; C3-C4-O5-H16 12°; C3-C4-C6-C7 117°; C4-C6-C7-C8 178°; hydrogen bond O5-H···N1 1.85 Å,0.00
2,H11-N1-C2-C3 -68°; N1-C2-C3-C4 -39°; C3-C4-O5-H16 13°; C3-C4-C6-C7 5°; C4-C6-C7-C8 175°; hydrogen bond O5-H···N1 1.85 Å,0.20
3,H11-N1-C2-C3 -68°; N1-C2-C3-C4 -37°; C3-C4-O5-H16 12°; C3-C4-C6-C7 106°; C4-C6-C7-C8 -49°; hydrogen bond O5-H···N1 1.84 Å,2.62
4,H11-N1-C2-C3 174°; N1-C2-C3-C4 -38°; C3-C4-O5-H16 13°; C3-C4-C6-C7 -104°; C4-C6-C7-C8 -53°; hydrogen bond O5-H···N1 1.85 Å,5.46
5,H11-N1-C2-C3 68°; N1-C2-C3-C4 39°; C3-C4-O5-H16 -12°; C3-C4-C6-C7 -103°; C4-C6-C7-C8 -51°; hydrogen bond O5-H···N1 1.84 Å,5.77

### 2-methylperoxypyridine, COOc1ccccn1

conformer,shape,relative energy (kJ/mol)
1,C1-O2-O3-C4 -117°; O2-O3-C4-C5 -3°,0.00
2,C1-O2-O3-C4 -96°; O2-O3-C4-C5 -166°,0.68

### CC(=O)NCC(=O)/C=C\Br

conformer,shape,relative energy (kJ/mol)
1,C1-C2-N4-C5 180°; C2-N4-C5-C6 180°; N4-C5-C6-O7 0°; C5-C6-C8-C9 0°,0.00
2,C1-C2-N4-C5 -179°; C2-N4-C5-C6 178°; N4-C5-C6-O7 0°; C5-C6-C8-C9 -179°,1.74
3,C1-C2-N4-C5 175°; C2-N4-C5-C6 -54°; N4-C5-C6-O7 157°; C5-C6-C8-C9 -54°,8.45
4,C1-C2-N4-C5 -177°; C2-N4-C5-C6 172°; N4-C5-C6-O7 -6°; C5-C6-C8-C9 -61°,9.02
5,C1-C2-N4-C5 0°; C2-N4-C5-C6 -180°; N4-C5-C6-O7 -1°; C5-C6-C8-C9 0°,16.27